Effects of one substituent, calculated (isolated molecules, 298.15 K, ±0.5 kcal/mol)

Bond dissociation enthalpy

| substituent | molecule | product | bond dissociation enthalpy (kcal/mol) |
| --- | --- | --- | --- |
| acetoxy | CC(=O)OC(C)OC(C)=O | C[C](OC(C)=O)OC(C)=O + [H] | 101.8 |
| difluoromethyl | CC(=O)OC(C)C(F)F | C[C](OC(C)=O)C(F)F + [H] | 100.5 |
| chloro | CC(=O)OC(C)Cl | C[C](Cl)OC(C)=O + [H] | 99.3 |
| trifluoromethoxy | CC(=O)OC(C)OC(F)(F)F | C[C](OC(C)=O)OC(F)(F)F + [H] | 101.4 |
| acetamido | CC(=O)NC(C)OC(C)=O | C[C](NC(C)=O)OC(C)=O + [H] | 98.8 |
| 2-oxopropyl | CC(=O)CC(C)OC(C)=O | C[C](CC(C)=O)OC(C)=O + [H] | 98.8 |
| phenyl | CC(=O)OC(C)c1ccccc1 | C[C](OC(C)=O)c1ccccc1 + [H] | 88.5 |
| bromo | CC(=O)OC(C)Br | C[C](Br)OC(C)=O + [H] | 99.8 |
| hydroxy | CC(=O)OC(C)O | C[C](O)OC(C)=O + [H] | 97.3 |
| trifluoromethyl | CC(=O)OC(C)C(F)(F)F | C[C](OC(C)=O)C(F)(F)F + [H] | 101.2 |
| methoxy | COC(C)OC(C)=O | CO[C](C)OC(C)=O + [H] | 98.6 |
| vinyl | C=CC(C)OC(C)=O | C=C[C](C)OC(C)=O + [H] | 84.7 |

| substituent | molecule | product | bond dissociation enthalpy (kcal/mol) |
| --- | --- | --- | --- |
| chloro | CC#C[SiH2]CCl | CC#C[SiH2][CH]Cl + [H] | 94.9 |
| hydroxymethyl | CC#C[SiH2]CCO | CC#C[SiH2][CH]CO + [H] | 99.1 |
| acetoxy | CC#C[SiH2]COC(C)=O | CC#C[SiH2][CH]OC(C)=O + [H] | 93.7 |
| 4-cyanophenyl | CC#C[SiH2]Cc1ccc(C#N)cc1 | CC#C[SiH2][CH]c1ccc(C#N)cc1 + [H] | 89.0 |
| H | CC#C[SiH2]C | [CH2][SiH2]C#CC + [H] | 101.8 |
| formyl | CC#C[SiH2]CC=O | CC#C[SiH2][CH]C=O + [H] | 94.0 |

Deprotonation enthalpy

| substituent | molecule | product | deprotonation enthalpy (kcal/mol) |
| --- | --- | --- | --- |
| methoxycarbonyl | COC(=O)N1CC(Cc2ccccc2)CC1=O | COC(=O)N1CC(Cc2ccccc2)[CH-]C1=O | 359.8 |
| mercapto | O=C1CC(Cc2ccccc2)CN1S | O=C1[CH-]C(Cc2ccccc2)CN1S | 363.7 |
| acetoxy | CC(=O)ON1CC(Cc2ccccc2)CC1=O | CC(=O)ON1CC(Cc2ccccc2)[CH-]C1=O | 355.6 |
| hydroxy | O=C1CC(Cc2ccccc2)CN1O | O=C1[CH-]C(Cc2ccccc2)CN1O | 360.5 |
| acetyl | CC(=O)N1CC(Cc2ccccc2)CC1=O | CC(=O)N1CC(Cc2ccccc2)[CH-]C1=O | 356.4 |
| methoxy | CON1CC(Cc2ccccc2)CC1=O | CON1CC(Cc2ccccc2)[CH-]C1=O | 363.8 |
| bromo | O=C1CC(Cc2ccccc2)CN1Br | O=C1[CH-]C(Cc2ccccc2)CN1Br | 359.7 |
| nitro | O=C1CC(Cc2ccccc2)CN1[N+](=O)[O-] | O=C1[CH-]C(Cc2ccccc2)CN1[N+](=O)[O-] | 349.8 |
| carboxy | O=C(O)N1CC(Cc2ccccc2)CC1=O | O=C(O)N1CC(Cc2ccccc2)[CH-]C1=O | 346.6 |
| methylthio | CSN1CC(Cc2ccccc2)CC1=O | CSN1CC(Cc2ccccc2)[CH-]C1=O | 364.4 |
| chloro | O=C1CC(Cc2ccccc2)CN1Cl | O=C1[CH-]C(Cc2ccccc2)CN1Cl | 359.9 |
| aminomethyl | NCN1CC(Cc2ccccc2)CC1=O | NCN1CC(Cc2ccccc2)[CH-]C1=O | 367.8 |